Reaction enthalpies from bond strengths, computed (isolated molecules, 298.15 K, bond dissociation enthalpies in kcal/mol, ±0.5 kcal/mol):

C[Si](C)(C)CC(CO)CC(=O)O + Br -> O=C(O)CBr + C[Si](C)(C)CCCO
Broken: C-C in C[Si](C)(C)CC(CO)CC(=O)O 83.6, Br-H in Br 87.2
Formed: C-Br in O=C(O)CBr 62.0, C-H in C[Si](C)(C)CCCO 96.8
ΔH = 170.8 - 158.8 = 12.0 kcal/mol

CCc1nc(C2CC2)co1 + O -> OCCc1nc(C2CC2)co1 + [H][H]
Broken: C-H in CCc1nc(C2CC2)co1 102.6, O-H in O 118.6
Formed: C-O in OCCc1nc(C2CC2)co1 96.8, H-H in [H][H] 104.1
ΔH = 221.2 - 200.9 = 20.3 kcal/mol

FC(Cc1ccco1)C1CO1 + ClCl -> FC(CCl)C1CO1 + Clc1ccco1
Broken: C-C in FC(Cc1ccco1)C1CO1 113.7, Cl-Cl in ClCl 57.8
Formed: C-Cl in FC(CCl)C1CO1 84.2, C-Cl in Clc1ccco1 101.1
ΔH = 171.5 - 185.3 = -13.8 kcal/mol

CSC1CSSC1 + ClCl -> CSC1(Cl)CSSC1 + Cl
Broken: C-H in CSC1CSSC1 90.5, Cl-Cl in ClCl 57.8
Formed: C-Cl in CSC1(Cl)CSSC1 74.2, H-Cl in Cl 103.0
ΔH = 148.3 - 177.2 = -28.9 kcal/mol